Geometry of CP(C)/C=C/C=C/C=C/[SiH3], C8H15PSi (computed, gas phase, Å, at the energy minimum)

25
CP(C)/C=C/C=C/C=C/[SiH3]
C 2.732 -2.431 2.644
P 2.643 -2.239 0.816
C 4.246 -1.373 0.562
C 1.532 -0.811 0.737
C 0.443 -0.792 -0.053
C -0.467 0.329 -0.151
C -1.552 0.338 -0.949
C -2.454 1.465 -1.054
C -3.538 1.499 -1.854
Si -4.662 2.964 -1.965
H 3.517 -3.145 2.892
H 2.947 -1.484 3.141
H 1.786 -2.821 3.016
H 4.352 -0.512 1.224
H 4.320 -1.039 -0.472
H 5.062 -2.069 0.754
H 1.754 0.064 1.348
H 0.220 -1.662 -0.662
H -0.247 1.203 0.454
H -1.774 -0.534 -1.556
H -2.215 2.328 -0.438
H -3.740 0.614 -2.454
H -4.140 4.024 -1.080
H -6.035 2.612 -1.548
H -4.731 3.472 -3.351

Rotational constants (GHz): 4.514, 0.202, 0.200